## Calculated deprotonation enthalpies of C#Cc1nc(C)c[nH]1 (gas phase, 298.15 K, from a machine-learned potential, ±1.9 kJ/mol)

ion formed,atom,deprotonation enthalpy (kJ/mol)
C#Cc1nc(C)c[n-]1,N,1435
[C-]#Cc1nc(C)c[nH]1,C,1536